## Computed bonds broken and formed (isolated molecules, 298.15 K, bond dissociation enthalpies in kcal/mol, ±0.5 kcal/mol)

C=CC(Br)OC=CN(C)C + Br (hydrogen bromide) -> C=CC(Br)Br + CN(C)C=CO; broken C-O in C=CC(Br)OC=CN(C)C 36.3, Br-H in Br (hydrogen bromide) 87.2; formed C-Br in C=CC(Br)Br 52.0, O-H in CN(C)C=CO 71.6; ΔH 123.5 - 123.6 = -0.1 kcal/mol